Reaction enthalpies from bond strengths (computed, gas phase, 298.15 K, bond dissociation enthalpies in kcal/mol, ±0.7 kcal/mol)

C#Cc1cccc(C(=O)NCC(F)(F)F)c1 + OO → C#CO + O=C(NCC(F)(F)F)c1cccc(O)c1
Broken: C-C in C#Cc1cccc(C(=O)NCC(F)(F)F)c1 139.7, O-O in OO 50.1
Formed: C-O in C#CO 122.4, C-O in O=C(NCC(F)(F)F)c1cccc(O)c1 112.2
ΔH = 189.8 - 234.6 = -44.8 kcal/mol